Electron affinities of radicals (calculated, gas phase, 298.15 K, from a machine-learned potential, ±0.5 kcal/mol)

| radical | anion | electron affinity (kcal/mol) |
| --- | --- | --- |
| [CH2]C(=O)Oc1nccc(OC)n1 | [CH2-]C(=O)Oc1nccc(OC)n1 | 53.3 |
| CCc1cc([O])no1 | CCc1cc([O-])no1 | 59.4 |